Bonds broken and formed (computed, isolated molecules, 298.15 K, bond dissociation enthalpies in kcal/mol, from a machine-learned potential, ±0.5 kcal/mol)

CSCN=CCS + ClCl → Cl + CSC(Cl)N=CCS
Broken: H-C in CSCN=CCS 80.5, Cl-Cl in ClCl 57.8
Formed: H-Cl in Cl 103.0, C-Cl in CSC(Cl)N=CCS 65.1
ΔH = 138.3 - 168.1 = -29.8 kcal/mol

CC(=O)c1cc2cccc(C=O)c2[nH]1 + O → CC(=O)c1cc2cccc(C(=O)O)c2[nH]1 + [H][H]
Broken: C-H in CC(=O)c1cc2cccc(C=O)c2[nH]1 92.1, O-H in O 118.6
Formed: C-O in CC(=O)c1cc2cccc(C(=O)O)c2[nH]1 110.2, H-H in [H][H] 104.1
ΔH = 210.7 - 214.3 = -3.6 kcal/mol